**Bond dissociation enthalpies (computed, gas phase, 298.15 K, ±0.02 eV)**

CCNc1cc(OCC)nc(C(F)(F)F)n1:

| bond | radicals formed | bond dissociation enthalpy (eV) |
| --- | --- | --- |
| C-F | CCNc1cc(OCC)nc([C](F)F)n1 + fluorine atom, [F] | 5.165 |
| C-H | CCNc1[c]c(OCC)nc(C(F)(F)F)n1 + hydrogen atom, [H] | 5.051 |
| C-O | CCNc1c[c]nc(C(F)(F)F)n1 + CC[O] | 4.648 |
| C-N | CC[NH] + CCOc1c[c]nc(C(F)(F)F)n1 | 4.634 |
| C-C | CCNc1cc(OCC)n[c]n1 + F[C](F)F | 4.514 |
| C-H | [CH2]COc1cc(NCC)nc(C(F)(F)F)n1 + hydrogen atom, [H] | 4.461 |
| C-H | [CH2]CNc1cc(OCC)nc(C(F)(F)F)n1 + hydrogen atom, [H] | 4.449 |
| C-H | C[CH]Oc1cc(NCC)nc(C(F)(F)F)n1 + hydrogen atom, [H] | 4.235 |
| N-H | CC[N]c1cc(OCC)nc(C(F)(F)F)n1 + hydrogen atom, [H] | 4.230 |
| C-H | C[CH]Nc1cc(OCC)nc(C(F)(F)F)n1 + hydrogen atom, [H] | 3.944 |
| C-C | [CH2]Oc1cc(NCC)nc(C(F)(F)F)n1 + methyl radical, [CH3] | 3.913 |
| C-N | ethyl radical, [CH2]C + CCOc1cc([NH])nc(C(F)(F)F)n1 | 3.624 |
| C-C | methyl radical, [CH3] + [CH2]Nc1cc(OCC)nc(C(F)(F)F)n1 | 3.601 |
| C-O | CCNc1cc([O])nc(C(F)(F)F)n1 + ethyl radical, [CH2]C | 3.526 |

O=[N+]([O-])C1C=CC(c2ccc(Cl)cc2)C=C1:

| bond | radicals formed | bond dissociation enthalpy (eV) |
| --- | --- | --- |
| C-H | O=[N+]([O-])C1C=CC(c2c[c]c(Cl)cc2)C=C1 + hydrogen atom, [H] | 4.962 |
| C-H | O=[N+]([O-])C1C=CC(c2[c]cc(Cl)cc2)C=C1 + hydrogen atom, [H] | 4.890 |
| C-H | O=[N+]([O-])C1[C]=CC(c2ccc(Cl)cc2)C=C1 + hydrogen atom, [H] | 4.839 |
| C-H | O=[N+]([O-])C1C=[C]C(c2ccc(Cl)cc2)C=C1 + hydrogen atom, [H] | 4.811 |
| C-Cl | O=[N+]([O-])C1C=CC(c2cc[c]cc2)C=C1 + chlorine atom, [Cl] | 4.209 |
| C-C | O=[N+]([O-])C1C=C[CH]C=C1 + Clc1cc[c]cc1 | 3.460 |
| C-H | O=[N+]([O-])[C]1C=CC(c2ccc(Cl)cc2)C=C1 + hydrogen atom, [H] | 3.196 |
| C-H | O=[N+]([O-])C1C=C[C](c2ccc(Cl)cc2)C=C1 + hydrogen atom, [H] | 3.099 |
| C-N | O=[N+][O-] + Clc1ccc(C2C=C[CH]C=C2)cc1 | 1.618 |

C=CCS(=O)(=O)NCC:

| bond | radicals formed | bond dissociation enthalpy (eV) |
| --- | --- | --- |
| C-H | [CH]=CCS(=O)(=O)NCC + hydrogen atom, [H] | 4.829 |
| C-H | C=[C]CS(=O)(=O)NCC + hydrogen atom, [H] | 4.727 |
| C-C | vinyl radical, [CH]=C + [CH2]S(=O)(=O)NCC | 4.486 |
| C-H | [CH2]CNS(=O)(=O)CC=C + hydrogen atom, [H] | 4.445 |
| N-H | C=CCS(=O)(=O)[N]CC + hydrogen atom, [H] | 4.370 |
| C-H | C=CCS(=O)(=O)N[CH]C + hydrogen atom, [H] | 4.123 |
| C-N | C=CCS([NH])(=O)=O + ethyl radical, [CH2]C | 3.864 |
| C-H | C=C[CH]S(=O)(=O)NCC + hydrogen atom, [H] | 3.806 |
| C-C | [CH2]NS(=O)(=O)CC=C + methyl radical, [CH3] | 3.694 |
| N-S | C=CC[S](=O)=O + CC[NH] | 3.255 |
| C-S | allyl radical, [CH2]C=C + CCN[S](=O)=O | 2.597 |

COc1c[nH]c(Cl)n1:

| bond | radicals formed | bond dissociation enthalpy (eV) |
| --- | --- | --- |
| C-H | COc1[c][nH]c(Cl)n1 + hydrogen atom, [H] | 5.066 |
| C-O | methoxy radical, C[O] + Clc1n[c]c[nH]1 | 4.638 |
| C-Cl | COc1c[nH][c]n1 + chlorine atom, [Cl] | 4.305 |
| C-H | [CH2]Oc1c[nH]c(Cl)n1 + hydrogen atom, [H] | 4.249 |
| N-H | COC1=C[N]C(Cl)=N1 + hydrogen atom, [H] | 3.518 |
| C-O | methyl radical, [CH3] + [O]c1c[nH]c(Cl)n1 | 2.551 |

Nc1ccc(C=CC(=O)O)cc1:

| bond | radicals formed | bond dissociation enthalpy (eV) |
| --- | --- | --- |
| C-C | Nc1cc[c]cc1 + [CH]=CC(=O)O | 5.243 |
| C-H | Nc1[c]cc(C=CC(=O)O)cc1 + hydrogen atom, [H] | 4.923 |
| C-H | Nc1c[c]c(C=CC(=O)O)cc1 + hydrogen atom, [H] | 4.907 |
| C-H | Nc1ccc(C=[C]C(=O)O)cc1 + hydrogen atom, [H] | 4.883 |
| O-H | Nc1ccc(C=CC([O])=O)cc1 + hydrogen atom, [H] | 4.732 |
| C-O | Nc1ccc(C=C[C]=O)cc1 + hydroxyl radical, [OH] | 4.694 |
| C-C | [CH]=Cc1ccc(N)cc1 + O=[C]O | 4.623 |
| C-H | Nc1ccc([C]=CC(=O)O)cc1 + hydrogen atom, [H] | 4.594 |
| C-N | amino radical, [NH2] + O=C(O)C=Cc1cc[c]cc1 | 4.574 |
| N-H | [NH]c1ccc(C=CC(=O)O)cc1 + hydrogen atom, [H] | 3.899 |

CSc1cc(CO)[nH]n1:

| bond | radicals formed | bond dissociation enthalpy (eV) |
| --- | --- | --- |
| C-H | CSc1[c]c(CO)[nH]n1 + hydrogen atom, [H] | 5.252 |
| C-C | CSc1c[c][nH]n1 + [CH2]O | 4.637 |
| O-H | CSc1cc(C[O])[nH]n1 + hydrogen atom, [H] | 4.574 |
| N-H | CSC1=N[N]C(CO)=C1 + hydrogen atom, [H] | 4.178 |
| C-H | [CH2]Sc1cc(CO)[nH]n1 + hydrogen atom, [H] | 4.113 |
| C-S | C[S] + OCc1c[c]n[nH]1 | 3.966 |
| C-H | CSc1cc([CH]O)[nH]n1 + hydrogen atom, [H] | 3.668 |
| C-O | [CH2]c1cc(SC)n[nH]1 + hydroxyl radical, [OH] | 3.536 |
| C-S | methyl radical, [CH3] + OCc1cc([S])n[nH]1 | 2.960 |

CSC(=O)Cc1ccc(C)cc1:

| bond | radicals formed | bond dissociation enthalpy (eV) |
| --- | --- | --- |
| C-H | CSC(=O)Cc1[c]cc(C)cc1 + hydrogen atom, [H] | 4.889 |
| C-H | CSC(=O)Cc1c[c]c(C)cc1 + hydrogen atom, [H] | 4.877 |
| C-C | CSC(=O)Cc1cc[c]cc1 + methyl radical, [CH3] | 4.484 |
| C-C | [CH2]C(=O)SC + Cc1cc[c]cc1 | 4.242 |
| C-H | [CH2]SC(=O)Cc1ccc(C)cc1 + hydrogen atom, [H] | 4.145 |
| C-H | [CH2]c1ccc(CC(=O)SC)cc1 + hydrogen atom, [H] | 3.875 |
| C-H | CSC(=O)[CH]c1ccc(C)cc1 + hydrogen atom, [H] | 3.597 |
| C-S | methyl radical, [CH3] + Cc1ccc(CC(=O)[S])cc1 | 3.302 |
| C-S | C[S] + Cc1ccc(C[C]=O)cc1 | 3.271 |
| C-C | CS[C]=O + [CH2]c1ccc(C)cc1 | 3.051 |

COc1cc(Cl)oc1C1CC1:

| bond | radicals formed | bond dissociation enthalpy (eV) |
| --- | --- | --- |
| C-C | COc1[c]oc(Cl)c1 + [CH]1CC1 | 5.260 |
| C-H | COc1[c]c(Cl)oc1C1CC1 + hydrogen atom, [H] | 5.240 |
| C-H | COc1cc(Cl)oc1C1[CH]C1 + hydrogen atom, [H] | 4.705 |
| C-O | methoxy radical, C[O] + Clc1c[c]c(C2CC2)o1 | 4.478 |
| C-Cl | COc1c[c]oc1C1CC1 + chlorine atom, [Cl] | 4.372 |
| C-H | [CH2]Oc1cc(Cl)oc1C1CC1 + hydrogen atom, [H] | 4.210 |
| C-H | COc1cc(Cl)oc1[C]1CC1 + hydrogen atom, [H] | 4.073 |
| C-O | methyl radical, [CH3] + [O]c1cc(Cl)oc1C1CC1 | 2.306 |